# Geometry and vibrations of CN(C)/C=C/C(C)(C)C, C8H17N (computed, isolated molecules, Å, at the energy minimum)

Frequencies (harmonic, cm-1): 48, 98, 147, 160, 240, 242, 250, 285, 296, 310, 314, 334, 364, 383, 442, 486, 517, 556, 785, 827, 884, 941, 950, 959, 970, 976, 1050, 1052, 1082, 1109, 1127, 1176, 1213, 1243, 1263, 1312, 1338, 1370, 1382, 1395, 1400, 1425, 1446, 1472, 1485, 1490, 1492, 1494, 1498, 1509, 1510, 1514, 1524, 1528, 1708, 2962, 2971, 3020, 3023, 3029, 3081, 3084, 3095, 3098, 3104, 3105, 3108, 3110, 3127, 3131, 3154, 3176
Zero-point energy: 626.5 kJ/mol
Entropy at 298.15 K (vibrations below 60 cm^-1 counted as 60): 427.5 J/(mol K)
Rotational constants (GHz): 2.985, 0.791, 0.736

26
CN(C)/C=C/C(C)(C)C
H -1.1087 0.9573 -0.8534
C -0.6898 1.3923 2.4455
H 0.5334 -0.5030 1.2834
H 0.3944 0.1654 -2.4513
H 2.5332 -1.8910 -1.5601
H 0.3817 1.6356 2.4746
C 0.1396 -0.2880 0.2960
H -2.0464 3.4419 1.4551
H -1.2165 2.0515 3.1319
C -1.4236 2.9276 0.7256
H 2.5044 -0.1869 -1.0799
N -1.2523 1.5442 1.1250
H 0.5463 -3.3526 -1.1926
C 2.1472 -1.1842 -0.8233
C 0.6162 -1.2190 -0.7914
C -0.7228 0.7246 0.1312
H -1.9228 2.9664 -0.2406
H 2.5596 -1.4513 0.1508
H 0.4665 -1.5347 -2.9154
H -0.9242 -2.7095 -0.4441
C 0.1637 -2.6440 -0.4555
H -1.0073 -0.8853 -2.1988
C 0.0818 -0.8403 -2.1678
H 0.5318 -2.9455 0.5261
H -0.4682 3.4623 0.6435
H -0.8172 0.3665 2.7859